Enthalpies of isomers of C4H5F3N2 (calculated, gas phase, 298.15 K, from a machine-learned potential, ±0.8 kJ/mol)

| isomer | enthalpy above the lowest of these (kJ/mol) |
| --- | --- |
| N/N=C\C=C\C(F)(F)F | 11.9 |
| N/N=C/C=C/C(F)(F)F | 0.0 |
| N/N=C/C=C\C(F)(F)F | 7.6 |
| N/N=C\C=C/C(F)(F)F | 23.0 |